A distorted molecule, computed positions (Å), relaxed positions (Å), forces (eV/Å, ±0.009) and work on the way back, half of force times distance (eV). Atoms in the order of the SMILES, hydrogens last

CC(=O)CCC(=O)O/N=C\c1ccc(C)cc1

32
positions, relaxed positions, forces, work
C -1.077 -3.234 -4.748 -1.132 -3.229 -4.789 -3.163 0.062 -2.776 0.144
C -0.098 -2.763 -3.897 -0.062 -2.723 -3.863 4.893 -0.299 5.340 0.173
O 0.413 -3.410 -2.899 0.364 -3.383 -2.942 -2.091 2.011 -3.613 0.156
C 0.462 -1.399 -4.215 0.478 -1.333 -4.148 2.136 0.420 2.548 0.116
C 0.952 -0.710 -2.869 0.988 -0.661 -2.888 0.932 0.304 -3.080 0.053
C -0.130 -0.387 -1.990 -0.168 -0.392 -1.963 -5.044 -1.712 -2.111 0.072
O -1.333 -0.582 -2.244 -1.315 -0.632 -2.216 2.001 0.120 -0.204 0.012
O 0.070 0.109 -0.835 0.091 0.162 -0.741 0.870 1.787 3.659 0.228
N 1.415 0.460 -0.572 1.452 0.467 -0.538 0.098 -0.790 -1.632 -0.029
C 1.591 0.875 0.592 1.666 0.917 0.643 3.758 2.011 3.367 0.269
C 0.823 1.182 1.793 0.811 1.166 1.805 -2.399 -0.104 1.829 0.026
C 1.443 1.714 3.010 1.461 1.688 2.928 3.043 -1.471 -6.567 0.316
C 0.716 1.978 4.061 0.768 1.967 4.097 5.073 2.519 5.449 0.216
C -0.543 1.726 4.162 -0.602 1.731 4.183 -7.215 -0.753 0.994 0.221
C -1.416 1.999 5.345 -1.370 2.035 5.437 1.741 0.789 3.170 0.200
C -1.260 1.230 3.109 -1.250 1.208 3.063 1.843 -0.856 -3.443 0.098
C -0.607 0.933 1.891 -0.570 0.927 1.888 2.632 0.837 1.488 0.044
H -0.831 -2.975 -5.794 -0.851 -3.062 -5.829 0.056 -0.486 0.327 0.015
H -2.026 -2.689 -4.611 -2.042 -2.657 -4.600 0.336 0.125 0.281 0.001
H -1.313 -4.241 -4.593 -1.317 -4.283 -4.610 -0.112 -1.589 -0.057 0.034
H -0.230 -0.733 -4.619 -0.293 -0.734 -4.632 -1.431 0.731 -0.943 0.051
H 1.338 -1.427 -4.891 1.296 -1.450 -4.864 -0.469 -0.386 0.274 0.018
H 1.696 -1.273 -2.376 1.705 -1.294 -2.371 0.685 -0.740 0.514 0.012
H 1.437 0.248 -3.112 1.496 0.278 -3.101 0.009 -0.230 -0.071 -0.004
H 2.738 1.163 0.834 2.715 1.156 0.779 -2.442 -0.796 -1.118 0.062
H 2.552 1.890 2.922 2.527 1.876 2.883 -1.291 -0.074 0.468 0.008
H 1.282 2.380 5.002 1.297 2.372 4.950 -1.146 -0.645 -1.733 0.039
H -1.944 1.163 5.812 -1.915 1.156 5.781 -0.093 -0.248 -0.853 0.013
H -0.732 2.272 6.215 -0.707 2.360 6.236 -0.714 0.061 -0.935 -0.016
H -2.112 2.834 5.259 -2.101 2.824 5.258 0.077 -0.114 -0.423 0.001
H -2.281 1.039 3.082 -2.314 1.014 3.110 -1.645 -0.173 0.674 0.039
H -1.055 0.464 1.069 -1.104 0.526 1.046 -0.928 -0.309 -0.822 0.023

Sum of the work: 2.611 eV. Energy above the relaxed shape: 2.590 eV